**Acidities of Nc1ccc(-c2ccc(C3CO3)[nH]2)cc1 (computed, gas phase, 298.15 K, from a machine-learned potential, ±0.03 eV)**

{"ion_formed": "Nc1ccc(-c2ccc(C3CO3)[n-]2)cc1", "atom": "N", "deprotonation_enthalpy_ev": 15.035}
{"ion_formed": "[NH-]c1ccc(-c2ccc(C3CO3)[nH]2)cc1", "atom": "N", "deprotonation_enthalpy_ev": 15.606}